Geometry, computed (isolated molecules, Å, at the energy minimum)

**OC[C@@]12CCCC[C@H]1N[C@H](OC(F)(F)F)OC2, C10H16F3NO3**

Rotational constants (GHz): 0.898, 0.285, 0.259

33
OC[C@@]12CCCC[C@H]1N[C@H](OC(F)(F)F)OC2
O 2.91 -0.23 -1.08
C 1.59 -0.76 -1.06
C 0.70 0.23 -0.30
C 0.79 1.63 -0.90
C 0.19 1.68 -2.30
C -1.25 1.18 -2.32
C -1.38 -0.21 -1.70
C -0.77 -0.20 -0.30
N -0.87 -1.51 0.34
C -0.38 -1.52 1.67
O -1.30 -0.70 2.48
C -1.08 -0.64 3.80
F -0.10 0.21 4.13
F -0.75 -1.83 4.32
F -2.19 -0.22 4.40
O 0.91 -1.05 1.78
C 1.13 0.24 1.16
H 3.51 -0.93 -1.33
H 1.22 -0.90 -2.08
H 1.56 -1.73 -0.56
H 0.24 2.32 -0.25
H 1.83 1.96 -0.91
H 0.23 2.71 -2.67
H 0.80 1.08 -2.98
H -1.88 1.88 -1.76
H -1.63 1.17 -3.34
H -2.43 -0.49 -1.63
H -0.89 -0.96 -2.31
H -1.31 0.56 0.28
H -1.82 -1.86 0.33
H -0.39 -2.52 2.09
H 2.20 0.41 1.27
H 0.58 1.00 1.72

**OC[C@@]12CCCC[C@@H]3CNC[C@@]31CCCC2, C14H25NO**

Rotational constants (GHz): 0.676, 0.603, 0.401

41
OC[C@@]12CCCC[C@@H]3CNC[C@@]31CCCC2
O 1.36 -2.66 1.36
C 0.76 -1.37 1.36
C 0.66 -0.75 -0.05
C -0.11 -1.72 -0.97
C -1.49 -2.21 -0.55
C -2.55 -1.14 -0.39
C -2.35 -0.25 0.83
C -1.34 0.89 0.71
C -1.98 2.04 -0.12
N -1.05 2.47 -1.16
C -0.19 1.31 -1.37
C 0.06 0.68 0.02
C 1.04 1.61 0.79
C 2.44 1.66 0.21
C 3.03 0.26 0.09
C 2.08 -0.67 -0.65
H 0.74 -3.28 0.96
H -0.22 -1.41 1.83
H 1.40 -0.77 1.99
H -0.18 -1.28 -1.97
H 0.53 -2.60 -1.11
H -1.42 -2.77 0.40
H -1.82 -2.94 -1.30
H -2.60 -0.53 -1.30
H -3.52 -1.63 -0.30
H -2.10 -0.90 1.68
H -3.30 0.21 1.09
H -1.15 1.25 1.72
H -2.89 1.67 -0.61
H -2.28 2.89 0.50
H -0.48 3.24 -0.81
H -0.73 0.62 -2.02
H 0.72 1.60 -1.89
H 0.61 2.61 0.83
H 1.09 1.28 1.83
H 2.42 2.13 -0.78
H 3.07 2.29 0.84
H 3.23 -0.13 1.09
H 3.99 0.29 -0.42
H 2.00 -0.34 -1.69
H 2.50 -1.67 -0.67

**OC[C@@]12CCCC[C@@H]3CNC[C@]31CCCC2, C14H25NO**

Rotational constants (GHz): 0.616, 0.537, 0.491

41
OC[C@@]12CCCC[C@@H]3CNC[C@]31CCCC2
O -1.82 -2.85 0.23
C -1.65 -1.52 -0.25
C -0.43 -0.91 0.44
C 0.82 -1.74 0.07
C 1.36 -1.69 -1.37
C 2.18 -0.44 -1.70
C 1.38 0.85 -1.95
C -0.05 0.81 -1.46
C -0.87 2.05 -1.78
N -2.08 1.78 -1.01
C -1.58 1.43 0.32
C -0.28 0.60 0.07
C 0.85 1.23 0.90
C 0.59 1.11 2.40
C 0.43 -0.35 2.81
C -0.64 -1.04 1.97
H -2.58 -3.23 -0.23
H -1.52 -1.54 -1.33
H -2.54 -0.93 -0.04
H 1.65 -1.47 0.73
H 0.57 -2.77 0.30
H 2.01 -2.55 -1.49
H 0.56 -1.82 -2.10
H 2.79 -0.65 -2.58
H 2.89 -0.29 -0.88
H 1.91 1.70 -1.53
H 1.34 1.03 -3.03
H -0.56 0.00 -1.98
H -1.09 2.15 -2.84
H -0.34 2.96 -1.44
H -2.69 2.59 -0.97
H -1.32 2.32 0.90
H -2.34 0.89 0.89
H 1.80 0.75 0.67
H 0.94 2.28 0.62
H 1.41 1.57 2.96
H -0.31 1.66 2.67
H 1.39 -0.87 2.69
H 0.17 -0.42 3.86
H -0.70 -2.09 2.22
H -1.62 -0.61 2.22